**Calculated bond lengths and angles (gas phase, atoms numbered as in the SMILES, hydrogens last)**

**COC(=O)[C@@]1(Cl)CCCN[C@@]1(F)S(=O)(=O)CN(C)CSC**

{"bond": "C1-O2", "length_angstrom": 1.433}
{"bond": "O2-C3", "length_angstrom": 1.327}
{"bond": "C3=O4", "length_angstrom": 1.201}
{"bond": "C3-C5", "length_angstrom": 1.535}
{"bond": "C5-Cl6", "length_angstrom": 1.801}
{"bond": "C5-C7", "length_angstrom": 1.526}
{"bond": "C7-C8", "length_angstrom": 1.523}
{"bond": "C8-C9", "length_angstrom": 1.522}
{"bond": "C9-N10", "length_angstrom": 1.473}
{"bond": "N10-C11", "length_angstrom": 1.429}
{"bond": "C11-F12", "length_angstrom": 1.369}
{"bond": "C11-S13", "length_angstrom": 1.863}
{"bond": "S13=O14", "length_angstrom": 1.439}
{"bond": "S13=O15", "length_angstrom": 1.438}
{"bond": "S13-C16", "length_angstrom": 1.832}
{"bond": "C16-N17", "length_angstrom": 1.420}
{"bond": "N17-C18", "length_angstrom": 1.456}
{"bond": "N17-C19", "length_angstrom": 1.459}
{"bond": "C19-S20", "length_angstrom": 1.805}
{"bond": "S20-C21", "length_angstrom": 1.807}
{"bond": "C11-C5", "length_angstrom": 1.547}
{"bond": "C1-H22", "length_angstrom": 1.087}
{"bond": "C1-H23", "length_angstrom": 1.084}
{"bond": "C1-H24", "length_angstrom": 1.087}
{"bond": "C7-H25", "length_angstrom": 1.088}
{"bond": "C7-H26", "length_angstrom": 1.091}
{"bond": "C8-H27", "length_angstrom": 1.090}
{"bond": "C8-H28", "length_angstrom": 1.091}
{"bond": "C9-H29", "length_angstrom": 1.088}
{"bond": "C9-H30", "length_angstrom": 1.087}
{"bond": "N10-H31", "length_angstrom": 1.014}
{"bond": "C16-H32", "length_angstrom": 1.088}
{"bond": "C16-H33", "length_angstrom": 1.088}
{"bond": "C18-H34", "length_angstrom": 1.096}
{"bond": "C18-H35", "length_angstrom": 1.089}
{"bond": "C18-H36", "length_angstrom": 1.088}
{"bond": "C19-H37", "length_angstrom": 1.093}
{"bond": "C19-H38", "length_angstrom": 1.089}
{"bond": "C21-H39", "length_angstrom": 1.088}
{"bond": "C21-H40", "length_angstrom": 1.087}
{"bond": "C21-H41", "length_angstrom": 1.086}

{"angle": "C1-O2-C3", "value_degrees": 114.0}
{"angle": "O2-C3-O4", "value_degrees": 125.3}
{"angle": "O2-C3-C5", "value_degrees": 112.3}
{"angle": "O4-C3-C5", "value_degrees": 122.5}
{"angle": "C3-C5-Cl6", "value_degrees": 106.6}
{"angle": "C3-C5-C7", "value_degrees": 110.4}
{"angle": "C3-C5-C11", "value_degrees": 114.3}
{"angle": "Cl6-C5-C7", "value_degrees": 109.2}
{"angle": "Cl6-C5-C11", "value_degrees": 106.5}
{"angle": "C7-C5-C11", "value_degrees": 109.6}
{"angle": "C5-C7-C8", "value_degrees": 111.6}
{"angle": "C7-C8-C9", "value_degrees": 110.7}
{"angle": "C8-C9-N10", "value_degrees": 113.4}
{"angle": "C9-N10-C11", "value_degrees": 115.8}

**COC(=O)[C@@]1(Cl)CCCN[C@]1(F)S(=O)(=O)CN(C)CSC**

{"bond": "C1-O2", "length_angstrom": 1.433}
{"bond": "O2-C3", "length_angstrom": 1.326}
{"bond": "C3=O4", "length_angstrom": 1.204}
{"bond": "C3-C5", "length_angstrom": 1.532}
{"bond": "C5-Cl6", "length_angstrom": 1.786}
{"bond": "C5-C7", "length_angstrom": 1.535}
{"bond": "C7-C8", "length_angstrom": 1.524}
{"bond": "C8-C9", "length_angstrom": 1.522}
{"bond": "C9-N10", "length_angstrom": 1.466}
{"bond": "N10-C11", "length_angstrom": 1.410}
{"bond": "C11-F12", "length_angstrom": 1.378}
{"bond": "C11-S13", "length_angstrom": 1.862}
{"bond": "S13=O14", "length_angstrom": 1.434}
{"bond": "S13=O15", "length_angstrom": 1.435}
{"bond": "S13-C16", "length_angstrom": 1.798}
{"bond": "C16-N17", "length_angstrom": 1.432}
{"bond": "N17-C18", "length_angstrom": 1.456}
{"bond": "N17-C19", "length_angstrom": 1.454}
{"bond": "C19-S20", "length_angstrom": 1.800}
{"bond": "S20-C21", "length_angstrom": 1.801}
{"bond": "C11-C5", "length_angstrom": 1.558}
{"bond": "C1-H22", "length_angstrom": 1.087}
{"bond": "C1-H23", "length_angstrom": 1.083}
{"bond": "C1-H24", "length_angstrom": 1.087}
{"bond": "C7-H25", "length_angstrom": 1.090}
{"bond": "C7-H26", "length_angstrom": 1.092}
{"bond": "C8-H27", "length_angstrom": 1.090}
{"bond": "C8-H28", "length_angstrom": 1.090}
{"bond": "C9-H29", "length_angstrom": 1.088}
{"bond": "C9-H30", "length_angstrom": 1.091}
{"bond": "N10-H31", "length_angstrom": 1.010}
{"bond": "C16-H32", "length_angstrom": 1.099}
{"bond": "C16-H33", "length_angstrom": 1.088}
{"bond": "C18-H34", "length_angstrom": 1.087}
{"bond": "C18-H35", "length_angstrom": 1.100}
{"bond": "C18-H36", "length_angstrom": 1.086}
{"bond": "C19-H37", "length_angstrom": 1.099}
{"bond": "C19-H38", "length_angstrom": 1.089}
{"bond": "C21-H39", "length_angstrom": 1.089}
{"bond": "C21-H40", "length_angstrom": 1.088}
{"bond": "C21-H41", "length_angstrom": 1.087}

{"angle": "C1-O2-C3", "value_degrees": 113.9}
{"angle": "O2-C3-O4", "value_degrees": 124.7}
{"angle": "O2-C3-C5", "value_degrees": 113.5}
{"angle": "O4-C3-C5", "value_degrees": 121.6}
{"angle": "C3-C5-Cl6", "value_degrees": 111.7}
{"angle": "C3-C5-C7", "value_degrees": 108.4}
{"angle": "C3-C5-C11", "value_degrees": 113.3}
{"angle": "Cl6-C5-C7", "value_degrees": 109.2}
{"angle": "Cl6-C5-C11", "value_degrees": 106.3}
{"angle": "C7-C5-C11", "value_degrees": 107.8}
{"angle": "C5-C7-C8", "value_degrees": 111.7}
{"angle": "C7-C8-C9", "value_degrees": 110.5}
{"angle": "C8-C9-N10", "value_degrees": 113.9}
{"angle": "C9-N10-C11", "value_degrees": 113.8}

**COC(=O)[C@@]1(Cl)CNCC1(Cl)Cl**

{"bond": "C1-O2", "length_angstrom": 1.434}
{"bond": "O2-C3", "length_angstrom": 1.328}
{"bond": "C3=O4", "length_angstrom": 1.202}
{"bond": "C3-C5", "length_angstrom": 1.525}
{"bond": "C5-Cl6", "length_angstrom": 1.789}
{"bond": "C5-C7", "length_angstrom": 1.550}
{"bond": "C7-N8", "length_angstrom": 1.473}
{"bond": "N8-C9", "length_angstrom": 1.451}
{"bond": "C9-C10", "length_angstrom": 1.528}
{"bond": "C10-Cl11", "length_angstrom": 1.754}
{"bond": "C10-Cl12", "length_angstrom": 1.793}
{"bond": "C10-C5", "length_angstrom": 1.551}
{"bond": "C1-H13", "length_angstrom": 1.083}
{"bond": "C1-H14", "length_angstrom": 1.086}
{"bond": "C1-H15", "length_angstrom": 1.087}
{"bond": "C7-H16", "length_angstrom": 1.086}
{"bond": "C7-H17", "length_angstrom": 1.086}
{"bond": "N8-H18", "length_angstrom": 1.010}
{"bond": "C9-H19", "length_angstrom": 1.091}
{"bond": "C9-H20", "length_angstrom": 1.086}

{"angle": "C1-O2-C3", "value_degrees": 114.5}
{"angle": "O2-C3-O4", "value_degrees": 125.1}
{"angle": "O2-C3-C5", "value_degrees": 111.3}
{"angle": "O4-C3-C5", "value_degrees": 123.6}
{"angle": "C3-C5-Cl6", "value_degrees": 106.8}
{"angle": "C3-C5-C7", "value_degrees": 113.2}
{"angle": "C3-C5-C10", "value_degrees": 114.9}
{"angle": "Cl6-C5-C7", "value_degrees": 109.5}
{"angle": "Cl6-C5-C10", "value_degrees": 109.9}
{"angle": "C7-C5-C10", "value_degrees": 102.4}
{"angle": "C5-C7-N8", "value_degrees": 107.7}
{"angle": "C7-N8-C9", "value_degrees": 106.8}
{"angle": "N8-C9-C10", "value_degrees": 104.8}
{"angle": "C9-C10-Cl11", "value_degrees": 113.1}